A distorted molecule, calculated positions (Å) and forces (eV/Å, ±0.009). Atoms in the order of the SMILES, hydrogens last

**C#CC/C=C/CO**

Energy above the relaxed shape: 0.255 eV

atom  x (Å)   y (Å)   z (Å)   Fx (eV/Å)  Fy (eV/Å)  Fz (eV/Å)
C1    2.703   1.465   0.295   -3.218     -3.237     2.333
C2    1.919   0.682   0.870   3.244      3.204      -2.073
C3    0.984   -0.165  1.550   0.322      -0.306     -0.388
C4    -0.255  -0.386  0.773   -0.542     -0.897     0.946
C5    -0.574  0.139   -0.387  -1.890     -0.728     -0.949
C6    -1.892  -0.202  -1.105  0.670      0.554      -0.127
O7    -1.629  -0.808  -2.396  -0.728     0.849      0.689
H8    3.379   2.075   -0.192  0.810      0.762      -0.594
H9    1.469   -1.114  1.751   0.026      -0.305     0.113
H10   0.746   0.263   2.498   -0.212     0.308      0.810
H11   -0.936  -1.071  1.271   -0.182     0.066      -0.150
H12   0.097   0.764   -0.906  0.626      0.719      -0.498
H13   -2.547  -0.823  -0.461  0.412      0.147      -0.386
H14   -2.434  0.743   -1.331  0.306      -0.690     0.054
H15   -1.050  -1.547  -2.267  0.357      -0.448     0.224